A relaxed molecule: computed positions (Å); atoms in the order of the SMILES, hydrogens last

CC(C)c1cc(=O)cco1

atom,x (Å),y (Å),z (Å)
C1,1.660,-1.140,1.120
C2,1.139,0.239,0.718
C3,2.095,0.922,-0.260
C4,-0.238,0.141,0.139
C5,-1.347,0.715,0.641
C6,-2.649,0.563,0.002
O7,-3.676,1.073,0.430
C8,-2.603,-0.259,-1.206
C9,-1.445,-0.785,-1.626
O10,-0.261,-0.614,-0.993
H11,1.758,-1.781,0.245
H12,0.990,-1.625,1.828
H13,2.641,-1.046,1.584
H14,1.046,0.857,1.612
H15,1.735,1.912,-0.537
H16,3.078,1.027,0.195
H17,2.200,0.328,-1.166
H18,-1.279,1.307,1.541
H19,-3.511,-0.437,-1.761
H20,-1.331,-1.398,-2.506